**Conformers, calculated (gas phase, atoms numbered as in the SMILES, hydrogens last, machine-learned potential, ±0.4 kJ/mol)**

COC(=O)CO[P@](=O)(O)OP(=O)(O)O:

conformer	shape	relative energy (kJ/mol)
1	C1-O2-C3-O4 1°; O2-C3-C5-O6 -169°; C3-C5-O6-P7 -70°; C5-O6-P7-O8 -143°; O6-P7-O9-H20 -37°; hydrogen bond O9-H···O4 1.79 Å; hydrogen bond O13-H···O8 1.76 Å	0.00
2	C1-O2-C3-O4 1°; O2-C3-C5-O6 169°; C3-C5-O6-P7 -84°; C5-O6-P7-O8 17°; O6-P7-O9-H20 142°; hydrogen bond O13-H···O4 1.71 Å	23.66

COc1ccc(CO[P@](=O)(O)OP(=O)(O)O)cc1:

conformer	shape	relative energy (kJ/mol)
1	C1-O2-C3-C4 2°; C5-C6-C7-O8 106°; C6-C7-O8-P9 -62°; C7-O8-P9-O10 -32°; O8-P9-O11-H26 -155°; hydrogen bond O11-H···O14 2.07 Å; hydrogen bond O16-H···O10 1.95 Å	0.00
2	C1-O2-C3-C4 2°; C5-C6-C7-O8 -104°; C6-C7-O8-P9 64°; C7-O8-P9-O10 167°; O8-P9-O11-H26 -156°; hydrogen bond O11-H···O14 1.95 Å; hydrogen bond O16-H···O10 1.96 Å	3.48
3	C1-O2-C3-C4 0°; C5-C6-C7-O8 101°; C6-C7-O8-P9 164°; C7-O8-P9-O10 -33°; O8-P9-O11-H26 -155°; hydrogen bond O11-H···O14 2.02 Å; hydrogen bond O15-H···O10 1.95 Å	4.19
4	C1-O2-C3-C4 0°; C5-C6-C7-O8 -110°; C6-C7-O8-P9 79°; C7-O8-P9-O10 -66°; O8-P9-O11-H26 138°; hydrogen bond O15-H···O10 1.79 Å	10.69
5	C1-O2-C3-C4 0°; C5-C6-C7-O8 -112°; C6-C7-O8-P9 75°; C7-O8-P9-O10 -64°; O8-P9-O11-H26 -32°; hydrogen bond O15-H···O10 1.77 Å	11.27

C[S@](=O)CO[P@](=O)(O)OP(=O)(O)O:

conformer	shape	relative energy (kJ/mol)
1	C1-S2-C4-O5 34°; S2-C4-O5-P6 100°; C4-O5-P6-O7 158°; O5-P6-O8-H19 -120°; O5-P6-O9-P10 122°; hydrogen bond O8-H···O11 1.64 Å; hydrogen bond O12-H···O3 1.61 Å	0.00
2	C1-S2-C4-O5 173°; S2-C4-O5-P6 -88°; C4-O5-P6-O7 -153°; O5-P6-O8-H19 -39°; O5-P6-O9-P10 -76°; hydrogen bond O8-H···O3 1.66 Å; hydrogen bond O12-H···O7 1.78 Å	4.34
3	C1-S2-C4-O5 161°; S2-C4-O5-P6 96°; C4-O5-P6-O7 100°; O5-P6-O8-H19 -79°; O5-P6-O9-P10 64°; hydrogen bond O8-H···O11 1.73 Å; hydrogen bond O13-H···O3 1.64 Å	8.17
4	C1-S2-C4-O5 49°; S2-C4-O5-P6 91°; C4-O5-P6-O7 53°; O5-P6-O8-H19 38°; O5-P6-O9-P10 74°; hydrogen bond O8-H···O3 1.57 Å	8.27
5	C1-S2-C4-O5 158°; S2-C4-O5-P6 -132°; C4-O5-P6-O7 -47°; O5-P6-O8-H19 109°; O5-P6-O9-P10 -68°; hydrogen bond O12-H···O3 1.64 Å	16.96

C[S@](=O)CO[P@@](=O)(O)OP(=O)(O)O:

conformer	shape	relative energy (kJ/mol)
1	C1-S2-C4-O5 165°; S2-C4-O5-P6 74°; C4-O5-P6-O7 32°; O5-P6-O8-H19 75°; O5-P6-O9-P10 -70°; hydrogen bond O8-H···O11 1.72 Å; hydrogen bond O12-H···O3 1.59 Å	0.00
2	C1-S2-C4-O5 179°; S2-C4-O5-P6 -126°; C4-O5-P6-O7 -171°; O5-P6-O8-H19 90°; O5-P6-O9-P10 -89°; hydrogen bond O8-H···O11 1.70 Å; hydrogen bond O13-H···O3 1.59 Å	10.25
3	C1-S2-C4-O5 50°; S2-C4-O5-P6 120°; C4-O5-P6-O7 -10°; O5-P6-O8-H19 -127°; O5-P6-O9-P10 38°; hydrogen bond O12-H···O3 1.59 Å	16.67
4	C1-S2-C4-O5 48°; S2-C4-O5-P6 111°; C4-O5-P6-O7 25°; O5-P6-O8-H19 -94°; O5-P6-O9-P10 -33°; hydrogen bond O13-H···O3 1.62 Å	18.19
5	C1-S2-C4-O5 169°; S2-C4-O5-P6 -105°; C4-O5-P6-O7 -70°; O5-P6-O8-H19 11°; O5-P6-O9-P10 103°; hydrogen bond O8-H···O3 1.65 Å; hydrogen bond O12-H···O7 1.77 Å	24.62

CSCO[P@](=O)(O)OP(=O)(O)O:

conformer	shape	relative energy (kJ/mol)
1	C1-S2-C3-O4 -64°; S2-C3-O4-P5 -73°; C3-O4-P5-O6 -23°; O4-P5-O7-H18 -156°; O4-P5-O8-P9 -180°; hydrogen bond O7-H···O10 2.02 Å; hydrogen bond O12-H···O6 1.97 Å	0.00
2	C1-S2-C3-O4 -70°; S2-C3-O4-P5 111°; C3-O4-P5-O6 -4°; O4-P5-O7-H18 -155°; O4-P5-O8-P9 179°; hydrogen bond O7-H···O10 1.97 Å; hydrogen bond O12-H···O6 2.00 Å	5.74
3	C1-S2-C3-O4 -88°; S2-C3-O4-P5 94°; C3-O4-P5-O6 -64°; O4-P5-O7-H18 -28°; O4-P5-O8-P9 -105°; hydrogen bond O11-H···O6 1.83 Å	11.52
4	C1-S2-C3-O4 -73°; S2-C3-O4-P5 165°; C3-O4-P5-O6 -49°; O4-P5-O7-H18 -38°; O4-P5-O8-P9 -99°; hydrogen bond O11-H···O6 1.84 Å	11.87
5	C1-S2-C3-O4 -75°; S2-C3-O4-P5 122°; C3-O4-P5-O6 -59°; O4-P5-O7-H18 149°; O4-P5-O8-P9 -156°; hydrogen bond O11-H···O6 1.79 Å	14.56

N#CCCO[P@](=O)(O)OP(=O)(O)O:

conformer	shape	relative energy (kJ/mol)
1	C2-C3-C4-O5 59°; C3-C4-O5-P6 -144°; C4-O5-P6-O7 -36°; O5-P6-O8-H18 -77°; O5-P6-O9-P10 88°; hydrogen bond O8-H···O11 1.74 Å; hydrogen bond O13-H···N1 1.81 Å	0.00
2	C2-C3-C4-O5 -67°; C3-C4-O5-P6 119°; C4-O5-P6-O7 -169°; O5-P6-O8-H18 -177°; O5-P6-O9-P10 -141°; hydrogen bond O12-H···O7 1.92 Å; hydrogen bond O13-H···N1 1.95 Å	12.67
3	C2-C3-C4-O5 -177°; C3-C4-O5-P6 -100°; C4-O5-P6-O7 176°; O5-P6-O8-H18 -158°; O5-P6-O9-P10 -178°; hydrogen bond O8-H···O11 1.98 Å; hydrogen bond O12-H···O7 2.01 Å	17.91
4	C2-C3-C4-O5 -91°; C3-C4-O5-P6 101°; C4-O5-P6-O7 -175°; O5-P6-O8-H18 168°; O5-P6-O9-P10 -84°; hydrogen bond O12-H···N1 2.07 Å; hydrogen bond O13-H···O7 2.18 Å	18.64
5	C2-C3-C4-O5 55°; C3-C4-O5-P6 -141°; C4-O5-P6-O7 -38°; O5-P6-O8-H18 -54°; O5-P6-O9-P10 -79°; hydrogen bond O13-H···N1 1.91 Å	23.15